# Computed conformers of NS(=O)(=O)[C@@H]1C[C@@H](Nc2ccoc2)C[C@H]1/N=N/c1cnnnc1 (isolated molecules, atoms numbered as in the SMILES, hydrogens last, from a machine-learned potential, ±0.4 kJ/mol)

{"conformer": "1", "shape": "H24-N1-S2-O3 -132°; N1-S2-C5-C6 -177°; C6-C7-N8-C9 -65°; C7-N8-C9-C10 170°; C14-C15-N16-N17 -121°", "relative_energy_kj_per_mol": 0.00}
{"conformer": "2", "shape": "H24-N1-S2-O3 -128°; N1-S2-C5-C6 -178°; C6-C7-N8-C9 -81°; C7-N8-C9-C10 -171°; C14-C15-N16-N17 -127°", "relative_energy_kj_per_mol": 0.16}
{"conformer": "3", "shape": "H24-N1-S2-O3 126°; N1-S2-C5-C6 -180°; C6-C7-N8-C9 -175°; C7-N8-C9-C10 180°; C14-C15-N16-N17 -104°", "relative_energy_kj_per_mol": 0.37}
{"conformer": "4", "shape": "H24-N1-S2-O3 6°; N1-S2-C5-C6 63°; C6-C7-N8-C9 -64°; C7-N8-C9-C10 167°; C14-C15-N16-N17 -120°", "relative_energy_kj_per_mol": 2.50}
{"conformer": "5", "shape": "H24-N1-S2-O3 4°; N1-S2-C5-C6 63°; C6-C7-N8-C9 -177°; C7-N8-C9-C10 -179°; C14-C15-N16-N17 -93°", "relative_energy_kj_per_mol": 2.97}